Geometry and vibrations (computed, isolated molecules, Å, at the energy minimum):

C[C@H]([SiH3])OO, C2H8O2Si

13
C[C@H]([SiH3])OO C2H8O2Si
H 1.25 -0.75 -0.33
H -2.20 -0.73 0.89
H 0.74 1.51 -1.27
O 0.65 0.42 1.24
O 1.87 1.21 1.07
C -0.06 0.80 -1.07
H -0.95 1.35 -0.75
H -0.30 0.29 -2.00
Si -1.00 -1.45 0.41
H -0.54 -2.41 1.42
C 0.36 -0.20 -0.00
H 1.52 2.10 1.23
H -1.33 -2.16 -0.84

Harmonic vibrations (cm^-1): 116, 128, 191, 194, 222, 257, 381, 433, 604, 635, 742, 848, 903, 933, 960, 963, 1008, 1089, 1130, 1267, 1342, 1359, 1404, 1492, 1514, 2255, 2263, 2278, 3018, 3038, 3115, 3125, 3788
Zero-point energy: 61.5 kcal/mol
Entropy at 298.15 K (vibrations below 60 cm^-1 counted as 60): 353.1 J/(mol K)
Rotational constants (GHz): 6.692, 2.403, 1.908

CO[C@H]1C(=O)N[C@H]1c1ccccc1, C10H11NO2

24
CO[C@H]1C(=O)N[C@H]1c1ccccc1 C10H11NO2
H 1.46 3.30 1.39
C 0.27 2.06 -1.54
C 1.18 1.22 0.95
O -1.73 -1.23 -0.08
H -0.09 2.38 -2.50
H 1.31 -1.33 1.31
O -0.35 -3.66 -1.53
H 0.63 4.05 -0.83
C 0.67 3.00 -0.59
H -1.65 0.26 1.37
H -2.60 -1.19 1.80
C 0.77 0.27 0.01
C 0.31 0.70 -1.24
H -0.01 -0.02 -1.97
C 1.13 2.58 0.65
N 1.21 -2.11 -0.67
C 0.02 -2.77 -0.81
C -2.32 -0.51 0.99
C -0.61 -1.94 0.32
H -0.80 -2.52 1.23
H -3.22 -0.04 0.59
H 1.54 0.89 1.91
H 2.09 -2.22 -1.14
C 0.78 -1.18 0.37

Harmonic vibrations (cm^-1): 41, 50, 77, 134, 163, 188, 215, 257, 310, 366, 375, 412, 456, 520, 586, 625, 638, 694, 710, 768, 776, 831, 860, 911, 934, 974, 989, 1008, 1011, 1020, 1050, 1057, 1105, 1157, 1174, 1185, 1191, 1200, 1203, 1239, 1252, 1290, 1315, 1352, 1375, 1387, 1403, 1483, 1491, 1500, 1514, 1534, 1634, 1654, 1864, 3008, 3023, 3060, 3074, 3153, 3168, 3183, 3192, 3201, 3209, 3621
Zero-point energy: 122.1 kcal/mol
Entropy at 298.15 K (vibrations below 60 cm^-1 counted as 60): 446.3 J/(mol K)
Rotational constants (GHz): 1.500, 0.556, 0.507

CO[C@H]1C(=O)N[C@@H]1c1ccccc1, C10H11NO2

24
CO[C@H]1C(=O)N[C@@H]1c1ccccc1 C10H11NO2
H 1.47 -2.57 -0.11
C -0.90 -0.60 -0.16
H -2.05 -0.13 1.58
C -0.93 -0.76 -1.55
H -4.16 0.19 0.34
C 0.38 -0.73 0.61
H -4.21 -0.10 -2.12
C -2.07 -0.26 0.51
N 1.42 -1.58 0.01
O 1.65 1.03 1.77
C -3.28 -0.24 -1.57
H 3.61 1.58 1.33
C 1.40 0.44 0.53
C -2.12 -0.58 -2.25
H 2.36 2.82 1.00
C 2.67 2.01 1.68
H 1.16 1.18 -0.24
H 2.80 2.42 2.68
C -3.26 -0.07 -0.19
C 2.42 -0.63 0.06
H 0.18 -0.97 1.65
H -2.13 -0.72 -3.32
O 3.60 -0.68 -0.16
H -0.02 -1.04 -2.07

Harmonic vibrations (cm^-1): 28, 52, 69, 118, 162, 199, 236, 248, 279, 346, 395, 410, 445, 496, 568, 625, 638, 711, 727, 754, 772, 847, 864, 932, 936, 993, 1002, 1009, 1018, 1032, 1046, 1053, 1103, 1172, 1173, 1177, 1189, 1197, 1221, 1237, 1240, 1279, 1316, 1349, 1359, 1390, 1404, 1484, 1490, 1500, 1522, 1534, 1635, 1655, 1851, 3014, 3026, 3074, 3094, 3155, 3174, 3181, 3190, 3199, 3209, 3615
Zero-point energy: 122.1 kcal/mol
Entropy at 298.15 K (vibrations below 60 cm^-1 counted as 60): 449.7 J/(mol K)
Rotational constants (GHz): 1.674, 0.466, 0.404